# Bonds broken and formed (computed, isolated molecules, 298.15 K, bond dissociation enthalpies in kcal/mol, ±0.5 kcal/mol)

COCCC=COC(F)(F)F + [H][H] → COC + CC=COC(F)(F)F
Broken: C-C in COCCC=COC(F)(F)F 72.1, H-H in [H][H] 104.1
Formed: C-H in COC 96.1, C-H in CC=COC(F)(F)F 87.1
ΔH = 176.2 - 183.2 = -7.0 kcal/mol

O=C(O)C1CC(=O)N(Cl)C1 + CCl → CC1CC(=O)N(Cl)C1 + O=C(O)Cl
Broken: C-C in O=C(O)C1CC(=O)N(Cl)C1 89.7, C-Cl in CCl 83.6
Formed: C-C in CC1CC(=O)N(Cl)C1 89.1, C-Cl in O=C(O)Cl 84.1
ΔH = 173.3 - 173.2 = 0.1 kcal/mol

C=CCC(C)Cc1ccccc1 + O → OCc1ccccc1 + C=CCCC
Broken: C-C in C=CCC(C)Cc1ccccc1 76.9, O-H in O 118.6
Formed: C-O in OCc1ccccc1 81.3, C-H in C=CCCC 99.0
ΔH = 195.5 - 180.3 = 15.2 kcal/mol